Bonds broken and formed (computed, isolated molecules, 298.15 K, bond dissociation enthalpies in kJ/mol, from a machine-learned potential, ±2 kJ/mol)

COC(=O)COC(=O)NC[N+](=O)[O-] + N → N[N+](=O)[O-] + CNC(=O)OCC(=O)OC: ΔH 72.9 kJ/mol
  broken: N-C in COC(=O)COC(=O)NC[N+](=O)[O-] 234.7, N-H in N 448.6
  formed: N-N in N[N+](=O)[O-] 215.4, C-H in CNC(=O)OCC(=O)OC 395.0

COC(=O)COC(=O)NCc1ccccc1 + ClCl → COC(=O)COC(=O)NCCl + Clc1ccccc1: ΔH -85.8 kJ/mol
  broken: C-C in COC(=O)COC(=O)NCc1ccccc1 408.5, Cl-Cl in ClCl 242.0
  formed: C-Cl in COC(=O)COC(=O)NCCl 330.9, C-Cl in Clc1ccccc1 405.4

COC(=O)NCC(C)(C)C + CCl → CC(C)(C)C + COC(=O)NCCl: ΔH -5.3 kJ/mol
  broken: C-C in COC(=O)NCC(C)(C)C 342.5, C-Cl in CCl 349.7
  formed: C-C in CC(C)(C)C 366.4, C-Cl in COC(=O)NCCl 331.1

COC(=O)NCC(C)=O + S → CS + COC(=O)NCC=O: ΔH 52.2 kJ/mol
  broken: C-C in COC(=O)NCC(C)=O 362.5, S-H in S 380.5
  formed: C-S in CS 311.1, C-H in COC(=O)NCC=O 379.7

COC(=O)NCC(C)C + [H][H] → CC(C)C + COC(N)=O: ΔH -56.8 kJ/mol
  broken: C-N in COC(=O)NCC(C)C 405.6, H-H in [H][H] 435.4
  formed: C-H in CC(C)C 425.8, N-H in COC(N)=O 472.0

COC(=O)NCC1CC1 + OO → OC1CC1 + COC(=O)NCO: ΔH -222.5 kJ/mol
  broken: C-C in COC(=O)NCC1CC1 388.8, O-O in OO 209.5
  formed: C-O in OC1CC1 429.6, C-O in COC(=O)NCO 391.2

COC(=O)NCC=O + [H][H] → NCC=O + COC=O: ΔH 25.5 kJ/mol
  broken: N-C in COC(=O)NCC=O 427.6, H-H in [H][H] 435.4
  formed: N-H in NCC=O 421.6, C-H in COC=O 415.9